Computed tautomers (gas phase, 298.15 K, from a machine-learned potential, ±1.9 kJ/mol)

tautomer A: tautomer B | ΔH (A to B) (kJ/mol) | ΔG (A to B) (kJ/mol)
O=CCOC(=S)CB(O)O: OC=COC(=S)CB(O)O | 38.3 | 35.6
O=CCOC(=S)CB(O)O: OC=COC(S)=CB(O)O | 83.2 | 79.5
O=CCOC(=S)CB(O)O: O=CCOC(S)=CB(O)O | 61.7 | 55.0